# Conformers, calculated (isolated molecules, atoms numbered as in the SMILES, hydrogens last, from a machine-learned potential, ±0.4 kJ/mol)

## C=Cn1ncnc1[C@H](Oc1ncno1)N(C)C

conformer,shape,relative energy (kJ/mol)
1,C1-C2-N3-N4 -5°; N6-C7-C8-O9 4°; C7-C8-O9-C10 76°; C8-O9-C10-N11 8°; C7-C8-N15-C16 -173°,0.0
2,C1-C2-N3-N4 151°; N6-C7-C8-O9 28°; C7-C8-O9-C10 69°; C8-O9-C10-N11 5°; C7-C8-N15-C16 59°,3.2
3,C1-C2-N3-N4 -6°; N6-C7-C8-O9 0°; C7-C8-O9-C10 71°; C8-O9-C10-N11 -172°; C7-C8-N15-C16 -173°,10.4
4,C1-C2-N3-N4 2°; N6-C7-C8-O9 -121°; C7-C8-O9-C10 109°; C8-O9-C10-N11 6°; C7-C8-N15-C16 -52°,13.1

## C=CCCC(=N)C(C)(C)C

conformer,shape,relative energy (kJ/mol)
1,C1-C2-C3-C4 -118°; C2-C3-C4-C5 -178°; C3-C4-C5-N6 -13°; C4-C5-C7-C8 168°,0.0
2,C1-C2-C3-C4 -113°; C2-C3-C4-C5 69°; C3-C4-C5-N6 43°; C4-C5-C7-C8 65°,0.1
3,C1-C2-C3-C4 0°; C2-C3-C4-C5 179°; C3-C4-C5-N6 -16°; C4-C5-C7-C8 168°,0.4
4,C1-C2-C3-C4 -118°; C2-C3-C4-C5 -179°; C3-C4-C5-N6 74°; C4-C5-C7-C8 172°,1.1
5,C1-C2-C3-C4 -117°; C2-C3-C4-C5 178°; C3-C4-C5-N6 -75°; C4-C5-C7-C8 -172°,1.8

## CCCOC(=O)/C=C/S(C)(=O)=O

conformer,shape,relative energy (kJ/mol)
1,C1-C2-C3-O4 -64°; C2-C3-O4-C5 -179°; C3-O4-C5-O6 0°; O4-C5-C7-C8 180°; C7-C8-S9-C10 -116°,0.0
2,C1-C2-C3-O4 64°; C2-C3-O4-C5 -175°; C3-O4-C5-O6 0°; O4-C5-C7-C8 179°; C7-C8-S9-C10 -115°,0.0
3,C1-C2-C3-O4 177°; C2-C3-O4-C5 83°; C3-O4-C5-O6 1°; O4-C5-C7-C8 -178°; C7-C8-S9-C10 117°,0.5
4,C1-C2-C3-O4 -179°; C2-C3-O4-C5 -178°; C3-O4-C5-O6 0°; O4-C5-C7-C8 178°; C7-C8-S9-C10 -116°,0.5
5,C1-C2-C3-O4 -64°; C2-C3-O4-C5 179°; C3-O4-C5-O6 0°; O4-C5-C7-C8 1°; C7-C8-S9-C10 -115°,2.8

## CCCOC(=O)/C=C\S(C)(=O)=O

conformer,shape,relative energy (kJ/mol)
1,C1-C2-C3-O4 -60°; C2-C3-O4-C5 -81°; C3-O4-C5-O6 -6°; O4-C5-C7-C8 -118°; C7-C8-S9-C10 -85°,0.0
2,C1-C2-C3-O4 178°; C2-C3-O4-C5 -83°; C3-O4-C5-O6 -7°; O4-C5-C7-C8 -124°; C7-C8-S9-C10 -84°,2.2
3,C1-C2-C3-O4 64°; C2-C3-O4-C5 -171°; C3-O4-C5-O6 -7°; O4-C5-C7-C8 -113°; C7-C8-S9-C10 -85°,2.9
4,C1-C2-C3-O4 -64°; C2-C3-O4-C5 -179°; C3-O4-C5-O6 -6°; O4-C5-C7-C8 -117°; C7-C8-S9-C10 -84°,3.6

## CP(C)CC(=O)OC(=O)CC(N)=O

conformer,shape,relative energy (kJ/mol)
1,C1-P2-C4-C5 46°; P2-C4-C5-O6 82°; C4-C5-O7-C8 -157°; C5-O7-C8-O9 31°; O7-C8-C10-C11 -162°; hydrogen bond N12-H···O9 1.99 Å,0.0
2,C1-P2-C4-C5 -49°; P2-C4-C5-O6 -83°; C4-C5-O7-C8 157°; C5-O7-C8-O9 153°; O7-C8-C10-C11 -53°,2.0
3,C1-P2-C4-C5 -52°; P2-C4-C5-O6 -87°; C4-C5-O7-C8 160°; C5-O7-C8-O9 160°; O7-C8-C10-C11 -43°,2.4
4,C1-P2-C4-C5 173°; P2-C4-C5-O6 -107°; C4-C5-O7-C8 161°; C5-O7-C8-O9 162°; O7-C8-C10-C11 -44°,6.6
5,C1-P2-C4-C5 175°; P2-C4-C5-O6 -93°; C4-C5-O7-C8 161°; C5-O7-C8-O9 161°; O7-C8-C10-C11 -44°,8.5

## CN(C)[C@H](N)C(=O)NCC(N)=O

conformer,shape,relative energy (kJ/mol)
1,C1-N2-C4-N5 53°; N2-C4-N5-H20 -136°; N2-C4-C6-O7 145°; C4-C6-N8-C9 -178°; C6-N8-C9-C10 -82°; hydrogen bond N5-H···O7 2.14 Å; hydrogen bond N11-H···O7 2.03 Å,0.0
2,C1-N2-C4-N5 52°; N2-C4-N5-H20 103°; N2-C4-C6-O7 148°; C4-C6-N8-C9 179°; C6-N8-C9-C10 83°; hydrogen bond N5-H···O7 2.15 Å; hydrogen bond N11-H···O7 2.03 Å,1.9